Conformers (computed, gas phase, atoms numbered as in the SMILES, hydrogens last, machine-learned potential, ±0.1 kcal/mol)

C=C[C@@H](O/C=C\[S@@](C)=O)c1ccncc1:

conformer,shape,energy above the lowest (kcal/mol)
1,C1-C2-C3-O4 123°; C2-C3-O4-C5 -65°; C3-O4-C5-C6 167°; C5-C6-S7-C8 81°; C2-C3-C10-C11 83°,0.00
2,C1-C2-C3-O4 122°; C2-C3-O4-C5 -66°; C3-O4-C5-C6 169°; C5-C6-S7-C8 117°; C2-C3-C10-C11 68°,0.13
3,C1-C2-C3-O4 -131°; C2-C3-O4-C5 -167°; C3-O4-C5-C6 168°; C5-C6-S7-C8 79°; C2-C3-C10-C11 97°,0.44

C=C[C@@H](O/C=C\[S@](C)=O)c1ccncc1:

conformer,shape,energy above the lowest (kcal/mol)
1,C1-C2-C3-O4 -127°; C2-C3-O4-C5 -166°; C3-O4-C5-C6 -153°; C5-C6-S7-C8 -82°; C2-C3-C10-C11 90°,0.00
2,C1-C2-C3-O4 -2°; C2-C3-O4-C5 -171°; C3-O4-C5-C6 -154°; C5-C6-S7-C8 -87°; C2-C3-C10-C11 89°,0.22
3,C1-C2-C3-O4 124°; C2-C3-O4-C5 -172°; C3-O4-C5-C6 -154°; C5-C6-S7-C8 -116°; C2-C3-C10-C11 89°,0.38
4,C1-C2-C3-O4 127°; C2-C3-O4-C5 -54°; C3-O4-C5-C6 139°; C5-C6-S7-C8 73°; C2-C3-C10-C11 -72°,0.38

COC(=O)COC(=O)CC(N)=O:

conformer,shape,energy above the lowest (kcal/mol)
1,C1-O2-C3-O4 1°; O2-C3-C5-O6 178°; C3-C5-O6-C7 -75°; C5-O6-C7-O8 -4°; O6-C7-C9-C10 -84°; hydrogen bond N11-H···O4 1.99 Å,0.00
2,C1-O2-C3-O4 0°; O2-C3-C5-O6 -176°; C3-C5-O6-C7 71°; C5-O6-C7-O8 7°; O6-C7-C9-C10 -154°; hydrogen bond N11-H···O8 1.99 Å,1.03
3,C1-O2-C3-O4 3°; O2-C3-C5-O6 11°; C3-C5-O6-C7 71°; C5-O6-C7-O8 2°; O6-C7-C9-C10 145°; hydrogen bond N11-H···O8 2.01 Å,2.02
4,C1-O2-C3-O4 1°; O2-C3-C5-O6 -172°; C3-C5-O6-C7 -173°; C5-O6-C7-O8 0°; O6-C7-C9-C10 151°; hydrogen bond N11-H···O8 2.00 Å,3.52
5,C1-O2-C3-O4 0°; O2-C3-C5-O6 174°; C3-C5-O6-C7 -74°; C5-O6-C7-O8 -1°; O6-C7-C9-C10 70°,4.37

CC(=O)OCC(=O)/C=C\c1ccco1:

conformer,shape,energy above the lowest (kcal/mol)
1,C1-C2-O4-C5 -173°; C2-O4-C5-C6 74°; O4-C5-C6-O7 2°; C5-C6-C8-C9 -178°; C8-C9-C10-C11 -2°,0.00
2,C1-C2-O4-C5 179°; C2-O4-C5-C6 -69°; O4-C5-C6-O7 172°; C5-C6-C8-C9 -53°; C8-C9-C10-C11 166°,2.19
3,C1-C2-O4-C5 174°; C2-O4-C5-C6 -151°; O4-C5-C6-O7 -157°; C5-C6-C8-C9 41°; C8-C9-C10-C11 -170°,2.23
4,C1-C2-O4-C5 -171°; C2-O4-C5-C6 82°; O4-C5-C6-O7 -3°; C5-C6-C8-C9 78°; C8-C9-C10-C11 -176°,2.59

B(Cc1ccco1)C1CCC1:

conformer,shape,energy above the lowest (kcal/mol)
1,C8-B1-C2-C3 4°; B1-C2-C3-C4 -109°; C2-B1-C8-C9 -178°,0.00
2,C8-B1-C2-C3 89°; B1-C2-C3-C4 59°; C2-B1-C8-C9 -20°,0.40
3,C8-B1-C2-C3 150°; B1-C2-C3-C4 -115°; C2-B1-C8-C9 166°,1.07
4,C8-B1-C2-C3 -143°; B1-C2-C3-C4 112°; C2-B1-C8-C9 -170°,1.13
5,C8-B1-C2-C3 67°; B1-C2-C3-C4 -116°; C2-B1-C8-C9 5°,1.83

CS(=O)(=O)[C@@H]1C=CCC[C@@H]1B(O)O:

conformer,shape,energy above the lowest (kcal/mol)
1,C1-S2-C5-C6 79°; C9-C10-B11-O12 -131°; C10-B11-O12-H25 6°; C10-B11-O13-H26 178°; hydrogen bond O12-H···O3 1.73 Å,0.00
2,C1-S2-C5-C6 67°; C9-C10-B11-O12 150°; C10-B11-O12-H25 173°; C10-B11-O13-H26 -178°,2.55
3,C1-S2-C5-C6 -73°; C9-C10-B11-O12 1°; C10-B11-O12-H25 180°; C10-B11-O13-H26 177°,3.76